## Isomers, calculated (isolated molecules, 298.15 K)

### C9H16O2S (±0.2 kcal/mol)

isomer	ΔH relative to the lowest isomer listed (kcal/mol)
CSC(=O)/C=C/[C@H](O)C(C)(C)C	0.0
CSC(=O)/C=C\[C@H](O)C(C)(C)C	0.5

### C6H9F (±0.3 kcal/mol)

isomer	ΔH relative to the lowest isomer listed (kcal/mol)
CC#CCCCF	0.0
C#C[C@H](CC)CF	3.4
C#CCCCCF	3.9

### C5H10NOP (±0.4 kcal/mol)

isomer	ΔH relative to the lowest isomer listed (kcal/mol)
CP(C)[C@H](O)CC#N	0.0
CP(C)C1=NCCO1	2.2
CP(C)[N@]1C[C@H]1C=O	18.9
CP(C)/C=C/C=N/O	38.3

### C14H11ClO (±0.3 kcal/mol)

isomer	ΔH relative to the lowest isomer listed (kcal/mol)
C=C(/C=C/c1ccco1)c1ccc(Cl)cc1	0.0
C=C(/C=C\c1ccco1)c1ccc(Cl)cc1	3.7

### C5H8N4S (±0.5 kcal/mol)

isomer	ΔH relative to the lowest isomer listed (kcal/mol)
NCc1nc(N)cc(S)n1	0.0
C1Cc2[nH]nnc2NCS1	36.1
CSc1nnnc(C)c1N	43.4
CNc1nnncc1SC	53.2
Cc1nnncc1SCN	55.5
CSc1nnccc1NN	55.8

### C15H17N5O2Si (±0.3 kcal/mol)

isomer	ΔH relative to the lowest isomer listed (kcal/mol)
C[Si](C)(C)c1cc(Oc2cnn[nH]2)c2c(/C=N/O)cccc2n1	0.0
C[Si](C)(C)c1cc(Oc2cnn[nH]2)c2c(/C=N\O)cccc2n1	1.7

### C6H11BrO2 (±0.4 kcal/mol)

isomer	ΔH relative to the lowest isomer listed (kcal/mol)
CC(C)[C@H](CBr)C(=O)O	0.0
CC(=O)OCC[C@H](C)Br	4.9
CC[C@H](Br)COC(C)=O	6.0
CCC[C@H](Br)OC(C)=O	6.4
CC[C@H](C)OC(=O)CBr	8.7
COC(=O)[C@H](C)CCBr	8.9
CC(=O)[C@H](Br)CCCO	19.5
COCC[C@H](Br)C(C)=O	29.3
COCC[C@H](Br)CC=O	35.3
CO[C@](O)(CBr)C1CC1	41.7
C=CCC(Br)(OC)OC	45.2
C=CC(CBr)(OC)OC	50.1

### C15H20O (±0.7 kcal/mol)

isomer	ΔH relative to the lowest isomer listed (kcal/mol)
CC(=O)[C@H]1CCC[C@H](Cc2ccccc2)C1	0.0
CC(=O)[C@H]1CCCC[C@@H]1Cc1ccccc1	0.2